Calculated reaction enthalpies from bond strengths (gas phase, 298.15 K, bond dissociation enthalpies in kcal/mol, ±0.5 kcal/mol)

C=CCC(C#N)C(C)C + F -> C=CF + CC(C)C(C)C#N; broken C-C in C=CCC(C#N)C(C)C 101.3, F-H in F 136.3; formed C-F in C=CF 124.1, C-H in CC(C)C(C)C#N 102.4; ΔH 237.6 - 226.5 = 11.1 kcal/mol

CC(=O)CCC(C)C#N + F -> CC(=O)F + CCC(C)C#N; broken C-C in CC(=O)CCC(C)C#N 85.2, F-H in F 136.3; formed C-F in CC(=O)F 121.7, C-H in CCC(C)C#N 101.9; ΔH 221.5 - 223.6 = -2.1 kcal/mol

CC(C#N)C#N + F -> CC(F)C#N + C#N; broken C-C in CC(C#N)C#N 104.3, F-H in F 136.3; formed C-F in CC(F)C#N 100.8, C-H in C#N 126.3; ΔH 240.6 - 227.1 = 13.5 kcal/mol

CC(C#N)C1CCC1 + O -> CC(O)(C#N)C1CCC1 + [H][H]; broken C-H in CC(C#N)C1CCC1 89.8, O-H in O 118.6; formed C-O in CC(O)(C#N)C1CCC1 85.4, H-H in [H][H] 104.1; ΔH 208.4 - 189.5 = 18.9 kcal/mol